## Conformers (calculated, gas phase, atoms numbered as in the SMILES, hydrogens last, ±0.4 kJ/mol)

### FC(F)(F)c1cc(C2CC2)cc(C(F)(F)F)c1

{"conformer": "1", "shape": "F1-C2-C5-C6 34°; C6-C7-C8-C9 36°; C11-C12-C13-F14 -88°", "delta_e_kj_per_mol": 0.00}
{"conformer": "2", "shape": "F1-C2-C5-C6 -87°; C6-C7-C8-C9 -125°; C11-C12-C13-F14 34°", "delta_e_kj_per_mol": 4.59}

### CC(C)[C@H]1CCC[C@H]1[N+](=O)[O-]

{"conformer": "1", "shape": "C1-C2-C4-C5 178°; C7-C8-N9-O10 -140°", "delta_e_kj_per_mol": 0.00}
{"conformer": "2", "shape": "C1-C2-C4-C5 -54°; C7-C8-N9-O10 42°", "delta_e_kj_per_mol": 9.94}
{"conformer": "3", "shape": "C1-C2-C4-C5 67°; C7-C8-N9-O10 -169°", "delta_e_kj_per_mol": 13.96}
{"conformer": "4", "shape": "C1-C2-C4-C5 170°; C7-C8-N9-O10 22°", "delta_e_kj_per_mol": 22.37}

### O=P(O)(O)c1ccc(CO)cc1

{"conformer": "1", "shape": "O1-P2-O3-H13 26°; O1-P2-O4-H14 52°; O1-P2-C5-C6 179°; C7-C8-C9-O10 -38°; C8-C9-O10-H19 -60°", "delta_e_kj_per_mol": 0.00}
{"conformer": "2", "shape": "O1-P2-O3-H13 26°; O1-P2-O4-H14 49°; O1-P2-C5-C6 -174°; C7-C8-C9-O10 -146°; C8-C9-O10-H19 60°", "delta_e_kj_per_mol": 0.37}
{"conformer": "3", "shape": "O1-P2-O3-H13 -48°; O1-P2-O4-H14 -28°; O1-P2-C5-C6 -12°; C7-C8-C9-O10 -179°; C8-C9-O10-H19 -180°", "delta_e_kj_per_mol": 2.64}
{"conformer": "4", "shape": "O1-P2-O3-H13 -13°; O1-P2-O4-H14 15°; O1-P2-C5-C6 -83°; C7-C8-C9-O10 0°; C8-C9-O10-H19 179°", "delta_e_kj_per_mol": 6.94}
{"conformer": "5", "shape": "O1-P2-O3-H13 23°; O1-P2-O4-H14 -178°; O1-P2-C5-C6 151°; C7-C8-C9-O10 -2°; C8-C9-O10-H19 179°", "delta_e_kj_per_mol": 11.30}